**Isomers (calculated, gas phase, 298.15 K)**

C17H25N (±0.3 kcal/mol):

isomer                                     enthalpy above the lowest of these (kcal/mol)
c1ccc(NC[C@@H]2CC[C@@H]3CCCC[C@H]3C2)cc1   6.4
c1ccc(NC[C@@H]2CC[C@H]3CCCC[C@H]3C2)cc1    2.7
c1ccc(NC[C@@H]2CC[C@@H]3CCCC[C@@H]3C2)cc1  2.8
c1ccc(NC[C@@H]2CC[C@H]3CCCC[C@@H]3C2)cc1   0.0

C11H15N3O3S (±0.8 kcal/mol):

isomer                                       enthalpy above the lowest of these (kcal/mol)
O=C(O)c1nonc1N[C@@H]1CS[C@H]2CCCC[C@@H]21    53.1
O=S(=O)(N[C@@H]1C[C@H](/C=N/O)CN1)c1ccccc1   68.4
CC(=O)Nc1cccnc1S(=O)(=O)[C@@H]1CCNC1         24.7
C[C@@]1(C(=O)Nc2cnsc2C(=O)O)CCCNC1           0.0
C#Cn1c([N+](=O)[O-])cnc1C(C)(C)[C@@H](CO)SC  143.9

C14H16N4O2S (±0.9 kcal/mol):

isomer                                         enthalpy above the lowest of these (kcal/mol)
CC(=O)Nc1cnc(C(C)C)cc1CC(=O)c1cnsn1            0.0
O=C(N[C@@H]1OCS[C@H]1NCc1ncc[nH]1)c1ccccc1     8.4
C[C@@]1(CSc2cc3cnncc3cn2)C[C@H](/C=N/O)CO1     76.8
Cc1cc2c(cc1[C@@H](C)c1nnsn1)O[C@H](C(N)=O)CC2  8.9

C9H17NO2 (±0.5 kcal/mol):

isomer                       enthalpy above the lowest of these (kcal/mol)
CC(=O)O[C@@H](CN)CC1CCC1     0.5
C=C(C)C[C@@H](OC(C)=O)N(C)C  0.0
C=CC[C@@H](CN(C)C)OC(C)=O    7.3